Torsional energies (computed, gas phase, the rest relaxed at each angle, atoms numbered as in the SMILES, hydrogens last, machine-learned potential, ±0.4 kJ/mol)

CC[C@@H](C)C(F)(F)F:

C2-C3-C5-F6 angle (degrees)	relative energy (kJ/mol)
0	20
15	15
30	8
45	2
60	0
75	3
90	10
105	18
120	20
135	15
150	8
165	2
180	0
195	3
210	11
225	18
240	20
255	15
270	7
285	2
300	0
315	3
330	10
345	18

C#C[C@@H](C=C)OC#N:

C2-C3-C4-C5 angle (degrees)	relative energy (kJ/mol)
0	0
15	2
30	5
45	9
60	12
75	11
90	8
105	5
120	4
135	4
150	6
165	9
180	10
195	7
210	4
225	2
240	1
255	3
270	6
285	9
300	10
315	7
330	3
345	0